Distorted molecules, computed positions (Å) and forces (eV/Å, ±0.009). Atoms in the order of the SMILES, hydrogens last

## CC(=O)N[C@H](Br)C[SiH3]

Energy above the relaxed shape: 3.665 eV

atom x y z Fx Fy Fz
C1 -2.507 1.330 -0.527 -3.191 -2.115 0.355
C2 -1.861 0.322 0.368 7.589 6.484 -4.684
O3 -2.216 -0.490 1.043 -3.955 -5.796 4.765
N4 -0.313 0.449 0.192 -0.535 2.397 0.236
C5 0.608 -0.008 1.195 -4.065 -7.295 -1.063
Br6 0.679 0.785 2.982 0.355 0.183 -0.771
C7 1.814 -0.566 0.454 3.177 4.929 3.504
Si8 1.709 -1.462 -1.071 4.038 4.451 -3.407
H9 -1.989 2.245 -0.747 0.124 0.218 0.402
H10 -2.650 0.751 -1.472 -0.072 0.666 0.469
H11 -3.548 1.398 -0.022 1.535 0.652 -1.257
H12 0.022 1.340 -0.255 -0.760 -1.134 0.542
H13 0.016 -1.196 1.376 1.267 3.407 0.507
H14 2.636 -0.958 1.127 -1.217 0.019 -0.370
H15 2.301 0.504 0.264 -0.065 -2.038 -0.719
H16 3.182 -1.826 -1.479 -1.151 0.194 0.598
H17 1.024 -2.539 -1.219 -3.110 -4.412 -0.094
H18 1.350 -0.485 -2.240 0.037 -0.811 0.987

## NC(=O)[C@H]1N[C@H]1CO

Energy above the relaxed shape: 0.179 eV

atom x y z Fx Fy Fz
N1 2.390 -0.889 0.112 0.201 4.808 -0.158
C2 1.289 -0.132 0.318 0.038 0.068 -0.018
O3 1.352 1.090 0.349 -0.018 0.003 0.005
C4 0.030 -0.909 0.490 0.017 -0.002 0.000
N5 -1.066 -0.371 1.308 -0.006 -0.006 0.006
C6 -1.245 -0.436 -0.131 -0.006 -0.027 -0.009
C7 -1.364 0.845 -0.948 -0.003 0.003 0.020
O8 -1.133 2.018 -0.210 -0.003 -0.001 -0.005
H9 2.360 -1.809 0.143 -0.166 -4.897 0.160
H10 3.273 -0.424 0.000 -0.068 0.022 0.005
H11 0.168 -1.978 0.600 0.005 -0.003 -0.001
H12 -0.853 0.599 1.534 -0.001 0.013 0.007
H13 -1.912 -1.228 -0.453 0.003 0.010 0.003
H14 -2.388 0.907 -1.311 -0.005 0.003 -0.008
H15 -0.706 0.785 -1.820 0.010 -0.001 -0.016
H16 -0.191 2.014 0.015 0.003 0.004 0.008

## C[C@H](O)[C@H](O)C(C)(C)C

Energy above the relaxed shape: 5.286 eV

atom x y z Fx Fy Fz
C1 -0.145 2.087 -1.193 2.435 -6.118 5.505
C2 -1.251 1.165 -0.144 7.596 0.507 -1.184
O3 -1.824 1.944 0.698 -4.705 6.575 2.488
C4 -0.470 0.303 0.923 1.371 -3.948 -7.148
O5 0.477 0.983 1.659 -4.796 2.418 1.971
C6 0.401 -0.848 -0.005 -1.478 -0.089 11.567
C7 -0.304 -1.521 -0.932 -5.657 -5.375 -5.723
C8 0.594 -1.934 1.299 -1.258 -1.620 -1.731
C9 1.714 -0.464 -0.225 4.242 2.793 -4.331
H10 0.211 1.341 -1.933 -0.045 1.076 0.292
H11 -0.641 2.855 -1.513 -2.884 4.273 -2.287
H12 0.669 2.444 -0.418 -1.347 -0.852 -1.869
H13 -1.896 0.691 -0.756 -1.933 -2.264 -2.009
H14 -2.295 2.707 0.236 0.819 -1.442 1.141
H15 -1.294 -0.313 1.314 0.594 0.384 1.249
H16 -0.312 1.602 2.038 3.405 -0.876 -0.331
H17 -0.468 -0.946 -1.876 0.123 -0.523 0.409
H18 0.120 -2.547 -1.205 0.284 1.479 -0.004
H19 -1.407 -2.025 -0.683 2.355 2.022 0.079
H20 -0.455 -2.412 1.561 2.112 1.012 -0.298
H21 1.281 -2.786 0.966 -0.944 0.983 0.221
H22 1.085 -1.489 2.156 -0.276 0.352 0.148
H23 1.650 0.218 -1.171 0.726 -0.557 1.511
H24 2.203 0.106 0.585 -0.286 -0.529 -0.502
H25 2.367 -1.274 -0.640 -0.454 0.320 0.834

## O=C(C[C@H]1CO1)C(O)O

Energy above the relaxed shape: 5.750 eV

atom x y z Fx Fy Fz
O1 1.324 -0.834 -1.025 2.719 -0.826 -6.255
C2 0.393 -0.846 -0.355 2.422 2.651 9.747
C3 0.856 -0.088 1.093 0.774 2.392 -2.857
C4 0.353 1.442 0.714 -2.137 -0.645 7.563
C5 0.388 2.116 -0.511 -2.299 3.987 1.251
O6 -0.988 1.618 0.008 2.940 -0.817 -0.887
C7 -0.725 -1.630 -0.028 4.484 -11.321 -5.672
O8 -1.730 -1.198 0.442 -9.055 8.040 3.517
O9 -0.967 -2.397 -1.314 1.717 3.387 -3.318
H10 2.094 -0.038 1.043 -3.439 -0.389 0.398
H11 0.407 -0.578 1.995 0.438 1.080 -0.644
H12 0.165 2.073 1.772 1.106 -1.361 -3.007
H13 0.837 1.567 -1.251 0.541 -0.779 -2.359
H14 0.345 3.306 -0.509 0.516 -2.924 -0.274
H15 -0.555 -2.721 0.477 1.174 2.849 0.130
H16 -1.901 -0.222 0.109 0.259 -2.330 0.973
H17 -0.445 -1.739 -2.000 -2.159 -2.992 1.698

## O=CC[C@H](Cc1ccc(Cl)cc1)C(=O)O

Energy above the relaxed shape: 0.596 eV

atom x y z Fx Fy Fz
O1 0.670 -3.233 0.982 0.102 -0.447 -0.140
C2 1.243 -3.355 -0.073 -0.156 2.100 -0.178
C3 1.585 -2.133 -0.960 0.774 -0.482 0.803
C4 1.041 -0.807 -0.378 -0.161 -0.497 -1.620
C5 -0.443 -0.716 -0.615 -0.888 -1.341 -1.494
C6 -1.078 0.392 0.122 -0.292 1.871 -1.510
C7 -1.334 0.268 1.461 -1.065 1.135 1.465
C8 -1.895 1.324 2.212 0.087 0.817 0.064
C9 -2.123 2.579 1.589 0.387 -2.004 -1.226
Cl10 -2.807 3.870 2.413 -0.465 0.970 0.950
C11 -1.896 2.736 0.217 1.614 -3.924 -0.047
C12 -1.350 1.628 -0.552 -0.827 0.397 3.538
C13 1.707 0.321 -1.130 2.205 -0.430 1.626
O14 1.379 0.838 -2.146 -0.448 0.374 -0.595
O15 2.919 0.613 -0.497 -0.632 0.871 -1.329
H16 1.613 -4.293 -0.452 0.111 -0.831 -0.111
H17 1.321 -2.335 -2.002 -0.273 0.187 0.115
H18 2.692 -2.104 -0.955 -0.319 -0.026 -0.021
H19 1.285 -0.768 0.664 0.151 0.125 0.511
H20 -0.642 -0.627 -1.725 0.360 0.088 1.119
H21 -0.882 -1.692 -0.346 0.023 0.455 0.172
H22 -1.174 -0.659 1.967 0.216 -0.504 0.138
H23 -2.134 1.250 3.296 0.283 -0.184 -0.999
H24 -2.030 3.633 -0.260 -0.509 2.051 -0.898
H25 -1.112 1.751 -1.571 0.152 0.084 -0.999
H26 3.332 1.325 -1.050 -0.428 -0.851 0.664

## CC(=O)CC[C@H](O)[C@H](O)[S@](C)=O

Energy above the relaxed shape: 0.825 eV

atom x y z Fx Fy Fz
C1 -3.577 -0.524 1.045 -0.748 0.128 -2.481
C2 -2.307 -0.727 0.307 1.924 1.006 -2.982
O3 -2.181 -0.415 -0.920 -0.700 -0.887 3.274
C4 -1.096 -1.272 1.105 -2.401 -0.770 -1.356
C5 0.146 -1.477 0.313 0.729 -2.082 -0.598
C6 1.044 -0.269 0.292 3.060 -0.914 -1.201
O7 1.338 0.155 1.578 -2.319 -2.594 1.331
C8 0.492 0.835 -0.546 1.748 0.568 -1.668
O9 0.226 0.475 -1.893 0.255 0.338 0.969
S10 1.710 2.249 -0.725 0.720 -0.390 1.727
C11 2.867 1.443 -1.808 -0.661 2.274 -2.092
O12 2.441 2.340 0.622 -0.697 0.269 -1.249
H13 -4.338 -0.099 0.342 0.593 -0.526 0.751
H14 -3.867 -1.469 1.428 -0.584 -0.846 0.426
H15 -3.433 0.127 1.848 0.294 1.054 1.347
H16 -1.469 -2.231 1.496 0.193 0.251 0.174
H17 -0.953 -0.612 1.913 0.284 0.705 1.214
H18 -0.089 -1.843 -0.745 0.366 0.685 1.409
H19 0.699 -2.336 0.811 -0.383 1.128 -0.630
H20 2.054 -0.618 -0.176 -1.617 0.466 0.290
H21 1.847 0.923 1.602 1.484 2.235 -0.555
H22 -0.314 1.298 -0.052 -1.334 0.595 0.508
H23 -0.661 0.125 -1.821 -0.768 -0.416 -0.361
H24 3.317 0.627 -1.378 0.759 -1.993 1.118
H25 2.312 1.201 -2.732 0.396 -0.047 0.434
H26 3.662 2.177 -2.048 -0.594 -0.234 0.201